Reaction thermochemistry, computed (gas phase, 298.15 K, machine-learned potential, ±3 kJ/mol)

reaction: heat of reaction (kJ/mol)
- CN1CCC(C(F)F)C1 + C ⇌ CC1CCN(C)C1 + FCF: 44
- CN1CCC(C(F)F)C1 + ClCl ⇌ CN1CCC(Cl)(C(F)F)C1 + Cl: -116
- CN1CCC(C(F)F)C1 + ClCl ⇌ FC(F)C1CCN(CCl)C1 + Cl: -139
- N#CC1CCN(C=O)CC1 + ClCl ⇌ N#CC1(Cl)CCN(C=O)CC1 + Cl: -111
- N#CC1CCN(C=O)CC1 + C ⇌ C#N + CC1CCN(C=O)CC1: 34
- N#CC1CCN(C=O)CC1 + OO ⇌ N#CC1CCN(C(=O)O)CC1 + O: -344
- N#CC1CCN(C=O)CC1 + ClCl ⇌ N#CC1CCN(C=O)CC1Cl + Cl: -121
- N#CC1CCN(C=O)CC1 + O ⇌ NC(=O)C1CCN(C=O)CC1: -72
- C=CC(NC(C)=O)OC(=O)Cc1ccc(C)cc1 + O ⇌ C=CC(O)NC(C)=O + Cc1ccc(CC(=O)O)cc1: 4
- C=CC(NC(C)=O)OC(=O)Cc1ccc(C)cc1 + Br ⇌ CC(=O)NC(CCBr)OC(=O)Cc1ccc(C)cc1: -73
- C=CC(NC(C)=O)OC(=O)Cc1ccc(C)cc1 + Br ⇌ CC(=O)NC(OC(=O)Cc1ccc(C)cc1)C(C)Br: -86
- C=CC(NC(C)=O)OC(=O)Cc1ccc(C)cc1 + C ⇌ C=CC(NC(C)=O)OC(C)=O + Cc1ccc(C)cc1: 10
- C=CC(NC(C)=O)OC(=O)Cc1ccc(C)cc1 + Cl ⇌ CC(=O)NC(CCCl)OC(=O)Cc1ccc(C)cc1: -76
- C=CC(NC(C)=O)OC(=O)Cc1ccc(C)cc1 + [H][H] ⇌ CCC(NC(C)=O)OC(=O)Cc1ccc(C)cc1: -138
- C=CC(NC(C)=O)OC(=O)Cc1ccc(C)cc1 + BrBr ⇌ CC(=O)NC(OC(=O)Cc1ccc(C)cc1)C(Br)CBr: -124
- C=CC(NC(C)=O)OC(=O)Cc1ccc(C)cc1 + ClCl ⇌ C=CC(NC(=O)CCl)OC(=O)Cc1ccc(C)cc1 + Cl: -113
- Nc1ccc(C=O)[nH]1 + CN ⇌ CN=Cc1ccc(N)[nH]1 + O: -15
- Nc1ccc(C=O)[nH]1 + OO ⇌ Nc1ccc(C(=O)O)[nH]1 + O: -358
- Nc1ccc(C=O)[nH]1 + C ⇌ C=O + Cc1ccc(N)[nH]1: 77
- Nc1ccc(C=O)[nH]1 + ClCl ⇌ Nc1[nH]c(C=O)cc1Cl + Cl: -116
- Nc1ccc(C=O)[nH]1 + O[N+](=O)[O-] ⇌ Nc1[nH]c(C=O)cc1[N+](=O)[O-] + O: -145
- Nc1ccc(C=O)[nH]1 + NO ⇌ Nc1ccc(C=NO)[nH]1 + O: -46
- Nc1ccc(C=O)[nH]1 + CO ⇌ COC(O)c1ccc(N)[nH]1: -15
- Nc1ccc(C=O)[nH]1 + ClCl ⇌ Nc1cc(Cl)c(C=O)[nH]1 + Cl: -113